**Proton affinities, computed (isolated molecules, 298.15 K, machine-learned potential, ±0.5 kcal/mol)**

C[Si](C)(C)C(N)C(=O)NCOC(F)(F)F

{"ion_formed": "C[Si](C)(C)C([NH3+])C(=O)NCOC(F)(F)F", "atom": "N", "proton_affinity_kcal_per_mol": 220.4}
{"ion_formed": "C[Si](C)(C)C(N)C(=[OH+])NCOC(F)(F)F", "atom": "O", "proton_affinity_kcal_per_mol": 216.8}

CC(C)c1ccnn1P(C)CCCO

{"ion_formed": "CC(C)c1cc[nH+]n1P(C)CCCO", "atom": "N", "proton_affinity_kcal_per_mol": 233.9}
{"ion_formed": "CC(C)c1ccnn1[PH+](C)CCCO", "atom": "P", "proton_affinity_kcal_per_mol": 229.2}

NCCC#CCC(F)(F)F

{"ion_formed": "[NH3+]CCC#CCC(F)(F)F", "atom": "N", "proton_affinity_kcal_per_mol": 220.9}

C=C(C)C(C#N)CCO

{"ion_formed": "C=C(C)C(C#[NH+])CCO", "atom": "N", "proton_affinity_kcal_per_mol": 195.2}
{"ion_formed": "C=C(C)C(C#N)CC[OH2+]", "atom": "O", "proton_affinity_kcal_per_mol": 192.6}

CC(=O)C1CCC2CCCC2CS1

{"ion_formed": "CC(=O)C1CCC2CCCC2C[SH+]1", "atom": "S", "proton_affinity_kcal_per_mol": 207.4}
{"ion_formed": "CC(=[OH+])C1CCC2CCCC2CS1", "atom": "O", "proton_affinity_kcal_per_mol": 206.9}

CS(=O)(=O)C1CCCC1O

{"ion_formed": "CS(=O)(=[OH+])C1CCCC1O", "atom": "O", "proton_affinity_kcal_per_mol": 204.3}

COC(=O)c1cccc(OCF)c1

{"ion_formed": "COC(=[OH+])c1cccc(OCF)c1", "atom": "O", "proton_affinity_kcal_per_mol": 202.1}
{"ion_formed": "C[OH+]C(=O)c1cccc(OCF)c1", "atom": "O", "proton_affinity_kcal_per_mol": 180.2}
{"ion_formed": "COC(=O)c1cccc([OH+]CF)c1", "atom": "O", "proton_affinity_kcal_per_mol": 178.3}

N#CC=Cc1ccccc1

{"ion_formed": "[NH+]#CC=Cc1ccccc1", "atom": "N", "proton_affinity_kcal_per_mol": 198.4}